Distorted molecules: calculated positions (Å) and forces (meV/Å, ±9); atoms in the order of the SMILES, hydrogens last

## C#CCCOCOCc1ccncc1

Energy above the relaxed shape: 2723 meV

27
positions, forces
C -2.039 3.510 -0.586 -15474 12940 3566
C -1.249 2.813 -0.833 15583 -12880 -3716
C -0.047 1.843 -1.028 -3125 1113 -1982
C -0.596 0.552 -1.630 -2073 -2042 1650
O 0.487 -0.354 -1.791 1015 511 -12
C 0.203 -1.695 -2.043 -5083 2377 127
O -0.390 -2.275 -0.916 858 -954 139
C 0.559 -2.437 0.153 -343 2479 -402
C 0.513 -1.206 1.095 6115 -1841 -2025
C -0.573 -0.714 1.588 -6280 -323 -530
C -0.539 0.428 2.331 -364 2851 3157
N 0.583 1.051 2.770 -343 -1211 -1103
C 1.735 0.478 2.289 339 3407 2801
C 1.748 -0.550 1.480 615 -4089 -3269
H -2.940 4.195 -0.516 1990 -1371 115
H 0.430 1.643 -0.126 660 -278 1675
H 0.673 2.274 -1.717 11 155 -45
H -1.453 0.058 -0.884 2218 1294 -1697
H -1.110 0.650 -2.596 176 421 149
H 1.035 -2.139 -2.405 2960 -1505 -550
H -0.591 -1.757 -2.850 654 -54 783
H 1.547 -2.649 -0.248 236 365 7
H 0.281 -3.262 0.712 -817 -1732 953
H -1.601 -1.158 1.255 1896 842 865
H -1.469 0.885 2.785 1002 -676 -923
H 2.691 0.933 2.646 -987 -279 -386
H 2.733 -0.933 1.057 -1440 477 650

## C#CCCC[C@@H](Cl)C#C

Energy above the relaxed shape: 213 meV

18
positions, forces
C -1.907 -0.817 -2.205 114 -89 197
C -1.049 -1.285 -1.517 46 23 -463
C 0.048 -1.804 -0.783 1186 -516 2701
C 1.210 -0.807 -0.559 604 -436 -547
C 0.816 0.556 -0.058 -1473 -30 284
C -0.051 0.523 1.214 1586 610 129
Cl 0.884 -0.294 2.521 -14 -90 247
C -0.413 1.859 1.649 -277 1189 442
C -0.682 2.989 2.011 54 -427 -220
H -2.674 -0.452 -2.788 -995 514 -727
H -0.294 -2.057 0.264 107 -112 -1032
H 0.464 -2.727 -1.208 -294 235 -12
H 1.702 -0.672 -1.523 131 84 -34
H 1.969 -1.250 0.115 -533 48 -289
H 0.141 1.038 -0.771 319 97 -274
H 1.677 1.180 0.112 253 230 44
H -0.913 -0.069 1.088 -991 -655 -262
H -0.940 3.993 2.317 179 -675 -185

## NNC(N)=S

Energy above the relaxed shape: 1546 meV

10
positions, forces
N -0.780 1.068 -0.412 -4005 229 -4301
N -0.471 0.363 0.669 -1513 1393 4170
C 0.417 -0.634 0.675 864 -408 -5392
N 0.851 -0.918 -0.765 -8106 4061 4536
S 0.865 -1.515 1.924 489 -806 1374
H -0.748 2.096 -0.405 236 -883 793
H -1.806 0.760 -0.723 2882 1206 506
H -1.078 0.617 1.504 1817 -1241 -995
H 1.626 -1.345 -0.813 7052 -3745 -547
H 0.572 -0.208 -1.410 283 195 -143

## CC(C)c1ccc(-c2ccncc2)o1

Energy above the relaxed shape: 5019 meV

27
positions, forces
C 0.892 -3.201 2.012 4822 709 -1495
C 1.171 -2.160 0.702 2755 -5505 4959
C 0.941 -2.830 -0.546 -2972 -9059 432
C 0.377 -1.089 1.047 -3495 4047 -2263
C -0.667 -0.675 1.857 1315 -381 -230
C -1.167 0.561 1.453 2035 1833 -4182
C -0.441 0.939 0.207 -144 -7513 5554
C -0.474 1.914 -0.710 -5232 5162 852
C -1.536 2.999 -0.519 2500 -2600 -1201
C -1.521 4.001 -1.486 -7374 2341 7992
N -0.710 4.152 -2.364 5919 -348 -7371
C 0.152 3.124 -2.642 531 947 351
C 0.295 2.034 -1.784 2670 -46 -2845
O 0.413 -0.290 -0.049 -1121 4920 397
H 1.186 -2.691 2.979 -807 -677 -1132
H 1.562 -4.109 1.866 -501 1191 301
H -0.049 -3.597 1.906 -2539 -350 244
H 2.242 -1.940 0.665 -24 501 700
H -0.122 -3.390 -0.620 1673 1697 457
H 0.992 -2.318 -1.372 549 3123 -4269
H 1.526 -3.946 -0.817 -686 3409 1325
H -1.012 -1.264 2.636 -527 -675 1550
H -1.925 1.224 1.840 12 -383 378
H -2.248 2.943 0.279 -140 66 153
H -2.302 4.973 -1.242 1909 -2695 -809
H 0.857 3.284 -3.478 -639 -160 564
H 1.108 1.299 -1.892 -487 446 -412

## O=C(OCO)OCOc1ccccc1

Energy above the relaxed shape: 4497 meV

24
positions, forces
O 0.137 1.471 -1.012 1323 -1839 -789
C 0.633 0.562 -1.710 -3590 2649 -101
O -0.016 0.065 -2.780 -537 -268 1947
C -1.350 0.665 -2.797 497 -133 -6819
O -2.247 0.503 -1.852 -4885 -5856 -8486
O 1.768 0.013 -1.617 2553 -1227 1539
C 2.452 0.229 -0.328 6649 -3677 -5340
O 2.329 -0.771 0.515 -279 -1278 2157
C 1.190 -0.668 1.246 -7059 -2091 -993
C 0.805 0.254 2.301 2907 -3125 -3417
C -0.373 0.236 2.859 -7262 1945 1772
C -1.585 -0.458 2.284 764 -565 1821
C -1.346 -1.413 1.366 4742 379 -3598
C 0.019 -1.425 0.672 1021 862 3412
H -1.091 1.695 -3.016 -439 403 201
H -1.731 0.180 -3.829 466 1121 2533
H -1.939 0.822 -1.164 4329 5036 10737
H 2.184 1.094 0.025 -1340 4932 1772
H 3.658 0.084 -0.667 -3340 1218 699
H 1.555 0.845 2.618 2240 2144 1465
H -0.659 1.060 3.636 888 -1735 -1289
H -2.661 -0.550 2.618 1565 1195 496
H -2.033 -2.015 0.827 -974 -328 166
H 0.245 -2.141 -0.119 -241 232 117

## CC(=O)O/C=C/[C@@H](O)c1ccc(C#N)cc1

Energy above the relaxed shape: 427 meV

27
positions, forces
C 0.939 5.120 -0.753 -602 2357 -2045
C 0.633 4.111 0.218 -33 -1326 2403
O 0.899 4.185 1.404 -412 -316 -1195
O 0.005 3.024 -0.349 421 710 -132
C -0.274 1.968 0.472 -218 332 -962
C -0.832 0.885 -0.019 -719 -904 -1256
C -1.218 -0.276 0.876 -303 -491 -3313
O -2.624 -0.477 0.804 -97 195 341
C -0.523 -1.557 0.357 -2918 938 561
C 0.812 -1.628 0.449 3108 842 446
C 1.488 -2.752 0.016 -109 -923 -54
C 0.741 -3.844 -0.470 851 419 63
C 1.409 -5.024 -0.916 463 -526 -69
N 1.971 -5.984 -1.250 -216 312 60
C -0.636 -3.774 -0.547 -504 -18 -420
C -1.271 -2.619 -0.145 126 255 277
H 1.567 4.751 -1.563 -35 -166 81
H -0.006 5.499 -1.250 963 -553 552
H 1.425 5.991 -0.297 -129 -456 24
H -0.043 2.116 1.474 430 219 1639
H -1.072 0.827 -1.119 263 -74 1370
H -0.880 -0.092 1.839 475 352 2068
H -3.068 0.369 0.964 331 -356 -47
H 1.414 -0.773 0.853 -722 -838 -399
H 2.563 -2.838 0.097 -70 60 -73
H -1.203 -4.586 -0.983 66 -54 164
H -2.334 -2.531 -0.174 -409 12 -87

## CSC(=O)CC(=O)C(=O)O

Energy above the relaxed shape: 241 meV

16
positions, forces
C 2.954 0.991 -0.687 22 15 10
S 1.578 1.652 0.263 -21 -65 30
C 0.323 0.574 -0.319 -526 526 -267
O 0.509 -0.308 -1.124 -21 -45 153
C -1.096 0.919 0.206 2501 -4084 3366
C -1.878 -0.398 0.153 -103 1025 -466
O -2.871 -0.523 -0.524 -120 -277 17
C -1.391 -1.592 0.984 149 169 46
O -0.483 -1.501 1.762 -3 -2 3
O -2.089 -2.700 0.767 -20 64 -28
H 3.136 -0.039 -0.398 8 -10 1
H 2.731 1.043 -1.748 -5 2 11
H 3.817 1.607 -0.452 -3 -8 2
H -1.535 1.640 -0.333 -1636 2567 -1942
H -0.974 1.172 1.292 -225 126 -941
H -2.770 -2.477 0.111 4 -2 6

## CC#Cc1cc(-c2cccs2)no1

Energy above the relaxed shape: 9087 meV

20
positions, forces
C 2.507 0.782 4.793 -3813 13933 -16285
C 1.584 0.819 3.399 6683 -1036 12214
C 1.134 0.798 2.366 -1334 269 -3855
C 0.399 0.729 1.304 -3184 -4097 -8497
C 0.386 -0.133 0.219 -1271 -1583 -3589
C -0.786 0.411 -0.776 3053 -1177 2536
C -1.122 -0.298 -2.015 -2039 3326 548
C -0.729 -1.443 -2.642 -724 3705 2733
C -1.452 -1.458 -3.764 2284 -8147 -6779
C -2.316 -0.581 -4.231 -23 1223 2126
S -2.422 0.548 -2.997 903 892 2002
N -1.326 1.526 -0.309 2037 -2930 2188
O -0.658 1.430 1.146 -3652 6097 189
H 2.524 1.943 4.693 1644 -1652 617
H 3.205 0.320 4.637 13355 -8631 -2332
H 1.953 0.747 5.399 -13047 -2506 15440
H 0.837 -1.149 -0.100 -159 2168 1063
H 0.017 -2.015 -2.226 1319 -1657 165
H -1.119 -2.393 -4.443 -1225 1967 1032
H -2.953 -0.566 -5.043 -805 -165 -1517